**Computed conformers (isolated molecules, atoms numbered as in the SMILES, hydrogens last, ±0.1 kcal/mol)**

**CCOCC[C@H]1CNC[C@@H](C=O)C1**

conformer	shape	relative energy (kcal/mol)
1	C1-C2-O3-C4 -180°; C2-O3-C4-C5 178°; O3-C4-C5-C6 173°; C4-C5-C6-C7 63°; C9-C10-C11-O12 0°; C5 on C6 equatorial; C11 on C10 equatorial	0.00
2	C1-C2-O3-C4 179°; C2-O3-C4-C5 180°; O3-C4-C5-C6 -78°; C4-C5-C6-C7 62°; C9-C10-C11-O12 1°; C5 on C6 equatorial; C11 on C10 equatorial	0.12
3	C1-C2-O3-C4 -172°; C2-O3-C4-C5 -68°; O3-C4-C5-C6 -51°; C4-C5-C6-C7 176°; C9-C10-C11-O12 -114°; C5 on C6 equatorial; C11 on C10 equatorial	0.37
4	C1-C2-O3-C4 -180°; C2-O3-C4-C5 -180°; O3-C4-C5-C6 -59°; C4-C5-C6-C7 -44°; C9-C10-C11-O12 -117°; C5 on C6 equatorial; C11 on C10 equatorial	0.58
5	C1-C2-O3-C4 76°; C2-O3-C4-C5 178°; O3-C4-C5-C6 -61°; C4-C5-C6-C7 -46°; C9-C10-C11-O12 0°; C5 on C6 equatorial; C11 on C10 equatorial	0.95

**O=C(Cc1ccccc1)[C@H]1CCC[C@H]2CCCSCC[C@H]21**

conformer	shape	relative energy (kcal/mol)
1	O1-C2-C3-C4 -105°; C2-C3-C4-C5 -106°; O1-C2-C10-C11 -77°; C2 on C10 axial; C15 on C14 axial; C20 on C21 equatorial	0.00
2	O1-C2-C3-C4 102°; C2-C3-C4-C5 112°; O1-C2-C10-C11 -47°; C2 on C10 axial; C15 on C14 axial; C20 on C21 equatorial	0.66
3	O1-C2-C3-C4 -58°; C2-C3-C4-C5 53°; O1-C2-C10-C11 -27°; C2 on C10 axial; C15 on C14 axial; C20 on C21 equatorial	1.68
4	O1-C2-C3-C4 -49°; C2-C3-C4-C5 -109°; O1-C2-C10-C11 -23°	2.36
5	O1-C2-C3-C4 -119°; C2-C3-C4-C5 -99°; O1-C2-C10-C11 -45°	2.64

**O=C(Cc1ccccc1)[C@H]1CCC[C@H]2CCCSCC[C@@H]21**

conformer	shape	relative energy (kcal/mol)
1	O1-C2-C3-C4 -103°; C2-C3-C4-C5 -103°; O1-C2-C10-C11 -83°; C2 on C10 equatorial; C15 on C14 equatorial; C20 on C21 equatorial	0.00
2	O1-C2-C3-C4 -98°; C2-C3-C4-C5 -107°; O1-C2-C10-C11 -89°; C2 on C10 equatorial; C15 on C14 equatorial; C20 on C21 equatorial	0.71
3	O1-C2-C3-C4 5°; C2-C3-C4-C5 106°; O1-C2-C10-C11 103°; C2 on C10 equatorial; C15 on C14 equatorial; C20 on C21 equatorial	1.27
4	O1-C2-C3-C4 10°; C2-C3-C4-C5 -67°; O1-C2-C10-C11 -77°; C2 on C10 equatorial; C15 on C14 equatorial; C20 on C21 equatorial	1.97

**O=C(Cc1ccccc1)[C@H]1CCC[C@@H]2CCCSCC[C@H]21**

conformer	shape	relative energy (kcal/mol)
1	O1-C2-C3-C4 -98°; C2-C3-C4-C5 -109°; O1-C2-C10-C11 -95°; C2 on C10 axial; C15 on C14 equatorial; C20 on C21 equatorial	0.00
2	O1-C2-C3-C4 -81°; C2-C3-C4-C5 53°; O1-C2-C10-C11 -14°	0.38
3	O1-C2-C3-C4 -127°; C2-C3-C4-C5 65°; O1-C2-C10-C11 -118°; C2 on C10 axial; C15 on C14 equatorial; C20 on C21 equatorial	0.83
4	O1-C2-C3-C4 -110°; C2-C3-C4-C5 -110°; O1-C2-C10-C11 -37°	1.75
5	O1-C2-C3-C4 -10°; C2-C3-C4-C5 -96°; O1-C2-C10-C11 -105°; C2 on C10 axial; C15 on C14 equatorial; C20 on C21 equatorial	2.58

**O=C(Cc1ccccc1)[C@H]1CCC[C@@H]2CCCSCC[C@@H]21**

conformer	shape	relative energy (kcal/mol)
1	O1-C2-C3-C4 -104°; C2-C3-C4-C5 -104°; O1-C2-C10-C11 -87°; C2 on C10 equatorial; C15 on C14 axial; C20 on C21 equatorial	0.00
2	O1-C2-C3-C4 -82°; C2-C3-C4-C5 55°; O1-C2-C10-C11 126°; C2 on C10 equatorial; C15 on C14 axial; C20 on C21 equatorial	2.88
3	O1-C2-C3-C4 -8°; C2-C3-C4-C5 67°; O1-C2-C10-C11 -63°; C2 on C10 equatorial; C15 on C14 axial; C20 on C21 equatorial	3.09
4	O1-C2-C3-C4 -2°; C2-C3-C4-C5 107°; O1-C2-C10-C11 -64°; C2 on C10 equatorial; C15 on C14 axial; C20 on C21 equatorial	3.17
5	O1-C2-C3-C4 27°; C2-C3-C4-C5 -73°; O1-C2-C10-C11 122°; C2 on C10 equatorial; C15 on C14 axial; C20 on C21 equatorial	3.25